**Bonds broken and formed, computed (gas phase, 298.15 K, bond dissociation enthalpies in kcal/mol, ±0.5 kcal/mol)**

FCCCCBr + hydrogen sulfide, S → SCCCBr + fluoromethane, CF; broken C-C in FCCCCBr 92.4, S-H in hydrogen sulfide, S 90.9; formed C-S in SCCCBr 75.6, C-H in fluoromethane, CF 101.0; ΔH 183.3 - 176.6 = 6.7 kcal/mol

CC(C)C(=O)OO + hydrogen bromide, Br → CC(Br)C(=O)OO + methane, C; broken C-C in CC(C)C(=O)OO 82.8, Br-H in hydrogen bromide, Br 87.2; formed C-Br in CC(Br)C(=O)OO 60.0, C-H in methane, C 104.7; ΔH 170.0 - 164.7 = 5.3 kcal/mol

CC#CCC(=O)OO + hydrogen fluoride, F → O=C(CF)OO + propyne, C#CC; broken C-C in CC#CCC(=O)OO 117.7, F-H in hydrogen fluoride, F 136.3; formed C-F in O=C(CF)OO 102.5, C-H in propyne, C#CC 133.4; ΔH 254.0 - 235.9 = 18.1 kcal/mol